Conformers (calculated, gas phase, atoms numbered as in the SMILES, hydrogens last, machine-learned potential, ±0.4 kJ/mol)

C=C(CO/C=C\C(=O)O)C(C)C:

| conformer | shape | ΔE (kJ/mol) |
| --- | --- | --- |
| 1 | C1-C2-C3-O4 -132°; C2-C3-O4-C5 70°; C3-O4-C5-C6 -171°; C5-C6-C7-O8 2°; C6-C7-O9-H19 -180° | 0.00 |
| 2 | C1-C2-C3-O4 -117°; C2-C3-O4-C5 73°; C3-O4-C5-C6 -168°; C5-C6-C7-O8 3°; C6-C7-O9-H19 -179° | 2.21 |
| 3 | C1-C2-C3-O4 -126°; C2-C3-O4-C5 -172°; C3-O4-C5-C6 -168°; C5-C6-C7-O8 -178°; C6-C7-O9-H19 0° | 4.04 |
| 4 | C1-C2-C3-O4 -10°; C2-C3-O4-C5 -79°; C3-O4-C5-C6 171°; C5-C6-C7-O8 176°; C6-C7-O9-H19 -180° | 5.89 |

C=C/C=C/CC(C)C:

| conformer | shape | ΔE (kJ/mol) |
| --- | --- | --- |
| 1 | C1-C2-C3-C4 -180°; C3-C4-C5-C6 -119°; C4-C5-C6-C7 -174° | 0.00 |
| 2 | C1-C2-C3-C4 180°; C3-C4-C5-C6 112°; C4-C5-C6-C7 -175° | 1.94 |
| 3 | C1-C2-C3-C4 180°; C3-C4-C5-C6 114°; C4-C5-C6-C7 -63° | 2.92 |
| 4 | C1-C2-C3-C4 180°; C3-C4-C5-C6 13°; C4-C5-C6-C7 -169° | 5.33 |
| 5 | C1-C2-C3-C4 34°; C3-C4-C5-C6 -118°; C4-C5-C6-C7 -173° | 12.64 |

C=C/C=C\CC(C)C:

| conformer | shape | ΔE (kJ/mol) |
| --- | --- | --- |
| 1 | C1-C2-C3-C4 180°; C3-C4-C5-C6 -113°; C4-C5-C6-C7 65° | 0.00 |
| 2 | C1-C2-C3-C4 -179°; C3-C4-C5-C6 89°; C4-C5-C6-C7 -177° | 2.10 |
| 3 | C1-C2-C3-C4 -180°; C3-C4-C5-C6 -99°; C4-C5-C6-C7 -60° | 2.19 |
| 4 | C1-C2-C3-C4 179°; C3-C4-C5-C6 -104°; C4-C5-C6-C7 67° | 2.68 |
| 5 | C1-C2-C3-C4 -39°; C3-C4-C5-C6 -138°; C4-C5-C6-C7 65° | 12.94 |

CP(C)c1cccc(C(=O)Nc2oc(OC(F)(F)F)nc2C#N)c1:

| conformer | shape | ΔE (kJ/mol) |
| --- | --- | --- |
| 1 | C1-P2-C4-C5 4°; C7-C8-C9-O10 -23°; C8-C9-N11-C12 -176°; C9-N11-C12-O13 -69°; O13-C14-O15-C16 175° | 0.00 |
| 2 | C1-P2-C4-C5 -99°; C7-C8-C9-O10 -17°; C8-C9-N11-C12 -176°; C9-N11-C12-O13 -60°; O13-C14-O15-C16 174° | 0.22 |
| 3 | C1-P2-C4-C5 12°; C7-C8-C9-O10 -157°; C8-C9-N11-C12 176°; C9-N11-C12-O13 65°; O13-C14-O15-C16 -177° | 0.36 |
| 4 | C1-P2-C4-C5 104°; C7-C8-C9-O10 -24°; C8-C9-N11-C12 -180°; C9-N11-C12-O13 127°; O13-C14-O15-C16 176° | 1.41 |
| 5 | C1-P2-C4-C5 15°; C7-C8-C9-O10 -156°; C8-C9-N11-C12 180°; C9-N11-C12-O13 -131°; O13-C14-O15-C16 -175° | 1.97 |